Vibrations of O=C(N[C@@H]1CC[C@H]2CSCC[C@@H]2N1)c1nnnc2ccccc12, C16H19N5OS (calculated, isolated molecules, harmonic)

Harmonic vibrations (cm^-1): 12, 27, 32, 36, 86, 97, 133, 151, 171, 173, 210, 232, 254, 266, 299, 342, 353, 361, 376, 401, 415, 446, 454, 474, 498, 508, 532, 538, 551, 579, 632, 653, 669, 683, 694, 760, 778, 782, 797, 802, 824, 835, 838, 846, 877, 906, 911, 938, 938, 945, 989, 1000, 1012, 1023, 1031, 1036, 1046, 1082, 1086, 1097, 1122, 1130, 1150, 1156, 1168, 1178, 1191, 1202, 1226, 1228, 1242, 1247, 1269, 1272, 1275, 1296, 1322, 1333, 1334, 1341, 1356, 1365, 1382, 1385, 1390, 1409, 1421, 1427, 1461, 1466, 1475, 1484, 1486, 1498, 1500, 1511, 1551, 1569, 1611, 1658, 1734, 2895, 2995, 3014, 3016, 3025, 3038, 3040, 3042, 3075, 3085, 3096, 3101, 3110, 3192, 3204, 3218, 3252, 3495, 3575
Zero-point energy: 902 kJ/mol
Entropy at 298.15 K (vibrations below 60 cm^-1 counted as 60): 590.6 J/(mol K)
Rotational constants (GHz): 0.836, 0.083, 0.079